Calculated positions (nm), a relaxed molecule. Atoms in the order of the SMILES, hydrogens last

# FCC[C@@H](F)[SiH3]

atom  x (nm)   y (nm)   z (nm)
F1    -0.1778  0.1172   -0.1565
C2    -0.0618  0.0479   -0.1894
C3    0.0278   0.0405   -0.0680
C4    -0.0341  -0.0395  0.0448
F5    -0.0513  -0.1722  0.0001
Si6   0.0708   -0.0449  0.2021
H7    -0.0137  0.1016   -0.2710
H8    -0.0913  -0.0513  -0.2230
H9    0.0486   0.1418   -0.0328
H10   0.1229   -0.0047  -0.0971
H11   -0.1341  -0.0009  0.0659
H12   0.0062   -0.1305  0.3029
H13   0.2043   -0.0977  0.1682
H14   0.0836   0.0929   0.2538